Bonds broken and formed, calculated (gas phase, 298.15 K, bond dissociation enthalpies in kJ/mol, ±1.8 kJ/mol):

C=NCC#N + chlorine, ClCl -> hydrogen chloride, Cl + C=NC(Cl)C#N: ΔH -109.6 kJ/mol
  broken: H-C in C=NCC#N 345.1, Cl-Cl in chlorine, ClCl 242.0
  formed: H-Cl in hydrogen chloride, Cl 431.1, C-Cl in C=NC(Cl)C#N 265.6

BrCC1CC1 + chlorine, ClCl -> hydrogen chloride, Cl + ClC1(CBr)CC1: ΔH -118.7 kJ/mol
  broken: H-C in BrCC1CC1 436.3, Cl-Cl in chlorine, ClCl 242.0
  formed: H-Cl in hydrogen chloride, Cl 431.1, C-Cl in ClC1(CBr)CC1 365.9